## Electron affinities of radicals (computed, isolated molecules, 298.15 K, ±2 kJ/mol)

{"radical": "[NH]CCc1cccc(C(F)(F)F)c1", "anion": "[NH-]CCc1cccc(C(F)(F)F)c1", "electron_affinity_kj_per_mol": 118}
{"radical": "CSC1CCN([S])CC1", "anion": "CSC1CCN([S-])CC1", "electron_affinity_kj_per_mol": 143}
{"radical": "O=CC[C](O)C(=O)O", "anion": "O=CC[C-](O)C(=O)O", "electron_affinity_kj_per_mol": 159}
{"radical": "NC[C](O)C(=O)OCC(F)(F)F", "anion": "NC[C-](O)C(=O)OCC(F)(F)F", "electron_affinity_kj_per_mol": 168}
{"radical": "CS(=O)[CH]C(CC=O)B(O)O", "anion": "CS(=O)[CH-]C(CC=O)B(O)O", "electron_affinity_kj_per_mol": 197}
{"radical": "O=C(CCC(=O)c1ccncc1)[C]1CO1", "anion": "O=C(CCC(=O)[C-]1CO1)c1ccncc1", "electron_affinity_kj_per_mol": 197}
{"radical": "[CH2]S(=O)CC(CC=O)B(O)O", "anion": "[CH2-]S(=O)CC(CC=O)B(O)O", "electron_affinity_kj_per_mol": 236}
{"radical": "CS(=O)CC([CH]C=O)B(O)O", "anion": "CS(=O)CC([CH-]C=O)B(O)O", "electron_affinity_kj_per_mol": 241}
{"radical": "NCC([O])C(=O)OCC(F)(F)F", "anion": "NCC([O-])C(=O)OCC(F)(F)F", "electron_affinity_kj_per_mol": 262}
{"radical": "O=C(C[CH]C(=O)C1CO1)c1ccncc1", "anion": "O=C(C[CH-]C(=O)C1CO1)c1ccncc1", "electron_affinity_kj_per_mol": 266}
{"radical": "O=C([CH]CC(=O)C1CO1)c1ccncc1", "anion": "O=C([CH-]CC(=O)C1CO1)c1ccncc1", "electron_affinity_kj_per_mol": 272}
{"radical": "CS(=O)CC(CC=O)B([O])O", "anion": "CS(=O)CC(CC=O)B([O-])O", "electron_affinity_kj_per_mol": 316}
{"radical": "[O]C(=O)C(O)CC=O", "anion": "O=CCC(O)C(=O)[O-]", "electron_affinity_kj_per_mol": 410}